Bond dissociation enthalpies, computed (isolated molecules, 298.15 K, some bonds left out, from a machine-learned potential, ±0.5 kcal/mol)

C=CC(S)OC(C)=O

bond: radicals formed; bond dissociation enthalpy (kcal/mol)
C-C: [CH]=C (vinyl radical) + CC(=O)O[CH]S; 97.7
C-S: C=C[CH]OC(C)=O + [SH] (sulfanyl radical); 59.3
C-O: C=C[CH]S + CC([O])=O; 71.3
C-O: C=CC([O])S + C[C]=O (acetyl radical); 96.9
C-C: C=CC(S)O[C]=O + [CH3] (methyl radical); 95.3
C-H: [CH]=CC(S)OC(C)=O + [H] (hydrogen atom); 112.3
C-H: C=[C]C(S)OC(C)=O + [H] (hydrogen atom); 110.1
C-H: C=C[C](S)OC(C)=O + [H] (hydrogen atom); 84.2
S-H: C=CC([S])OC(C)=O + [H] (hydrogen atom); 87.9
C-H: [CH2]C(=O)OC(S)C=C + [H] (hydrogen atom); 98.6

C[Si](C)(C)CN=C=O

C-Si: [CH3] (methyl radical) + C[Si](C)CN=C=O; 93.0
C-Si: C[Si](C)C + [CH2]N=C=O; 83.4
C-N: [CH2][Si](C)(C)C + [N]=C=O; 88.0
C-H: [CH2][Si](C)(C)CN=C=O + [H] (hydrogen atom); 101.1
C-H: C[Si](C)(C)[CH]N=C=O + [H] (hydrogen atom); 89.9

CN(C)C(CCl)C1(Cl)SCCCC1[N+](=O)[O-]

C-N: C[N]C + O=[N+]([O-])C1CCCSC1(Cl)[CH]CCl; 74.6
C-C: CN(C)[CH]C1(Cl)SCCCC1[N+](=O)[O-] + [CH2]Cl; 74.6
C-Cl: [CH2]C(N(C)C)C1(Cl)SCCCC1[N+](=O)[O-] + [Cl] (chlorine atom); 84.1
C-C: CN(C)[CH]CCl + O=[N+]([O-])C1CCCS[C]1Cl; 66.6
C-Cl: CN(C)C(CCl)[C]1SCCCC1[N+](=O)[O-] + [Cl] (chlorine atom); 71.1
C-H: [CH2]N(C)C(CCl)C1(Cl)SCCCC1[N+](=O)[O-] + [H] (hydrogen atom); 93.5
C-H: CN(C)[C](CCl)C1(Cl)SCCCC1[N+](=O)[O-] + [H] (hydrogen atom); 89.8
C-H: CN(C)C([CH]Cl)C1(Cl)SCCCC1[N+](=O)[O-] + [H] (hydrogen atom); 99.0
C-H: CN(C)C(CCl)C1(Cl)S[CH]CCC1[N+](=O)[O-] + [H] (hydrogen atom); 96.0
C-H: CN(C)C(CCl)C1(Cl)SC[CH]CC1[N+](=O)[O-] + [H] (hydrogen atom); 99.3
C-H: CN(C)C(CCl)C1(Cl)SCC[CH]C1[N+](=O)[O-] + [H] (hydrogen atom); 100.7
C-H: CN(C)C(CCl)C1(Cl)SCCC[C]1[N+](=O)[O-] + [H] (hydrogen atom); 97.1

O=S(=O)(O)Cc1ccncc1

O-S: O=[S](=O)Cc1ccncc1 + [OH] (hydroxyl radical); 90.4
C-S: O=[S](=O)O + [CH2]c1ccncc1; 66.8
C-C: [CH2]S(=O)(=O)O + [c]1ccncc1; 105.1
O-H: [O]S(=O)(=O)Cc1ccncc1 + [H] (hydrogen atom); 109.1
C-H: O=S(=O)(O)[CH]c1ccncc1 + [H] (hydrogen atom); 93.3
C-H: O=S(=O)(O)Cc1[c]cncc1 + [H] (hydrogen atom); 113.8
C-H: O=S(=O)(O)Cc1c[c]ncc1 + [H] (hydrogen atom); 107.6

C=Cc1nc(CC)c[nH]1

C-C: [CH]=C (vinyl radical) + CCc1c[nH][c]n1; 122.2
C-C: C=Cc1n[c]c[nH]1 + [CH2]C (ethyl radical); 108.6
C-C: [CH2]c1c[nH]c(C=C)n1 + [CH3] (methyl radical); 78.8
C-H: [CH]=Cc1nc(CC)c[nH]1 + [H] (hydrogen atom); 110.7
C-H: C=[C]c1nc(CC)c[nH]1 + [H] (hydrogen atom); 106.4
C-H: C=Cc1nc([CH]C)c[nH]1 + [H] (hydrogen atom); 88.4
C-H: [CH2]Cc1c[nH]c(C=C)n1 + [H] (hydrogen atom); 101.9
C-H: C=Cc1nc(CC)[c][nH]1 + [H] (hydrogen atom); 120.0
N-H: C=CC1=NC(CC)=C[N]1 + [H] (hydrogen atom); 87.5